Electron affinities of radicals, calculated (isolated molecules, 298.15 K, ±0.02 eV):

radical: anion, electron affinity (eV)
- CSCC=CC(=O)[CH]O: CSCC=CC(=O)[CH-]O, 1.945
- CSCC=CC(=O)C[O]: CSCC=CC(=O)C[O-], 2.537